## Computed geometry (isolated molecules, Å, at the energy minimum)

18
C3H5FN4O4S
C 0.983 1.368 0.743
N -0.166 -1.773 -0.734
C -0.661 -1.555 0.444
O 1.006 0.035 1.069
H 2.015 1.680 0.597
N 0.745 0.822 -1.909
C -0.221 -0.559 1.463
O -1.675 -2.343 0.738
F 0.419 2.109 1.737
O -1.265 1.239 -0.563
N -0.947 -2.793 -1.238
H -0.049 -1.076 2.405
H 0.655 -0.180 -1.767
S 0.053 1.738 -0.784
O 0.320 3.098 -1.098
H -1.009 0.178 1.601
N -1.823 -3.157 -0.436
H 1.620 1.169 -2.269
SMILES: NS(=O)(=O)[C@@H](F)OCc1nnno1

28
C12H12O4
C 1.116 -2.141 0.041
C -0.637 2.288 0.265
C -2.036 1.717 0.043
C -1.433 -0.246 -1.091
H 3.307 -4.596 0.801
C 3.343 -1.267 0.200
C -3.761 3.092 -1.131
C 1.587 -3.417 0.340
H 4.880 -2.683 0.686
H -3.705 2.461 -2.004
C -0.755 -0.763 -0.068
H 1.616 -0.078 -0.301
H -1.527 -0.781 -2.023
H 4.020 -0.427 0.138
C 3.826 -2.532 0.504
C 1.985 -1.059 -0.038
C -3.012 2.855 -0.059
H -2.285 1.107 0.919
H -0.581 -0.279 0.883
H 0.347 3.163 1.594
C 2.941 -3.607 0.568
O -2.087 0.946 -1.122
O -0.534 2.776 1.518
H -3.065 3.489 0.816
H 0.883 -4.235 0.391
O 0.248 2.325 -0.540
H -4.447 3.926 -1.143
O -0.235 -2.033 -0.189
SMILES: C=C[C@@H](O/C=C/Oc1ccccc1)C(=O)O